## Computed dissociation curves (isolated molecules, molecules kept rigid in the shapes that they have in contact, zero with the same shapes far apart, ±0.004 eV)

### hydrogen peroxide (OO) and carbon disulfide (S=C=S), H···S

| distance (Å) | interaction energy (eV) |
| --- | --- |
| 2.23 | -0.026 |
| 2.43 | -0.087 |
| 2.63 | -0.101 |
| 2.83 | -0.094 |
| 3.03 | -0.079 |
| 3.33 | -0.057 |
| 3.63 | -0.040 |
| 4.13 | -0.022 |
| 4.63 | -0.012 |
| 5.63 | -0.004 |
| 6.63 | -0.002 |
| 8.63 | -0.001 |

### acetylene (C#C) and acetonitrile (CC#N), H···N

| distance (Å) | interaction energy (eV) |
| --- | --- |
| 1.92 | -0.054 |
| 2.12 | -0.118 |
| 2.32 | -0.132 |
| 2.52 | -0.125 |
| 2.72 | -0.110 |
| 3.02 | -0.086 |
| 3.32 | -0.066 |
| 3.82 | -0.043 |
| 4.32 | -0.029 |
| 5.32 | -0.015 |
| 6.32 | -0.008 |
| 8.32 | -0.004 |

### CC=C=CBr and pyrrole (c1cc[nH]c1), Br···H

| distance (Å) | interaction energy (eV) |
| --- | --- |
| 2.27 | -0.201 |
| 2.47 | -0.269 |
| 2.67 | -0.286 |
| 2.87 | -0.275 |
| 3.07 | -0.253 |
| 3.37 | -0.212 |
| 3.67 | -0.173 |
| 4.17 | -0.119 |
| 4.67 | -0.081 |
| 5.67 | -0.034 |
| 6.67 | -0.013 |
| 8.67 | -0.002 |

### CC/C=C/S and formaldehyde (C=O), S···C

| distance (Å) | interaction energy (eV) |
| --- | --- |
| 3.23 | -0.095 |
| 3.43 | -0.141 |
| 3.63 | -0.152 |
| 3.83 | -0.146 |
| 4.03 | -0.132 |
| 4.33 | -0.108 |
| 4.63 | -0.085 |
| 5.13 | -0.057 |
| 5.63 | -0.037 |
| 6.63 | -0.016 |
| 7.63 | -0.008 |
| 9.63 | -0.003 |

### methane (C) and methane (C), C···C

| distance (Å) | interaction energy (eV) |
| --- | --- |
| 3.34 | -0.002 |
| 3.54 | -0.017 |
| 3.74 | -0.020 |
| 3.94 | -0.019 |
| 4.14 | -0.016 |
| 4.44 | -0.011 |
| 4.74 | -0.008 |
| 5.24 | -0.004 |
| 5.74 | -0.002 |
| 6.74 | -0.001 |
| 7.74 | 0.000 |
| 9.74 | 0.000 |

### S=CC[C@@H]1CO1 and hydrogen sulfide (S), O···S

| distance (Å) | interaction energy (eV) |
| --- | --- |
| 3.07 | -0.070 |
| 3.27 | -0.145 |
| 3.47 | -0.162 |
| 3.67 | -0.152 |
| 3.87 | -0.133 |
| 4.17 | -0.101 |
| 4.47 | -0.073 |
| 4.97 | -0.041 |
| 5.47 | -0.023 |
| 6.47 | -0.008 |
| 7.47 | -0.003 |
| 9.47 | -0.001 |